Torsional profiles (calculated, isolated molecules, the rest relaxed at each angle, atoms numbered as in the SMILES, hydrogens last, ±0.4 kJ/mol)

C#CC1=CCC[C@@H]1c1ccc(C#N)cc1:

C6-C7-C8-C9 angle (degrees): relative energy (kJ/mol)
-165: 11
-150: 11
-135: 7
-120: 3
-105: 1
-90: 0
-75: 0
-60: 1
-45: 1
-30: 2
-15: 4
0: 7
15: 11
30: 12
45: 7
60: 3
75: 1
90: 0
105: 0
120: 1
135: 1
150: 2
165: 3
180: 7

CS[C@@H]1CCCC1=O:

C1-S2-C3-C4 angle (degrees): relative energy (kJ/mol)
-165: 0
-150: 4
-135: 9
-120: 13
-105: 13
-90: 10
-75: 8
-60: 6
-45: 8
-30: 13
-15: 18
0: 21
15: 19
30: 15
45: 9
60: 5
75: 3
90: 6
105: 11
120: 15
135: 15
150: 10
165: 4
180: 0

C1=C[C@@H](c2cccs2)CCC1:

C2-C3-C4-C5 angle (degrees): relative energy (kJ/mol)
-165: 3
-150: 1
-135: 0
-120: 0
-105: 1
-90: 2
-75: 4
-60: 6
-45: 7
-30: 7
-15: 5
0: 3
15: 1
30: 1
45: 1
60: 2
75: 3
90: 4
105: 4
120: 4
135: 5
150: 6
165: 7
180: 5

N#CC[C@@H]1CC(=O)OC1=O:

-165: 11
-150: 13
-135: 15
-120: 15
-105: 11
-90: 5
-75: 1
-60: 0
-45: 3
-30: 8
-15: 12
0: 12
15: 9
30: 4
45: 0
60: 1
75: 7
90: 16
105: 25
120: 31
135: 30
150: 25
165: 17
180: 12

CSc1cccs1:

C1-S2-C3-C4 angle (degrees): relative energy (kJ/mol)
-165: 5
-150: 4
-135: 2
-120: 1
-105: 0
-90: 0
-75: 1
-60: 4
-45: 5
-30: 6
-15: 5
0: 5
15: 5
30: 6
45: 5
60: 4
75: 1
90: 0
105: 0
120: 1
135: 2
150: 4
165: 5
180: 5